# Computed deprotonation enthalpy by substituent (isolated molecules, 298.15 K, machine-learned potential, ±2 kJ/mol)

substituent,molecule,product,deprotonation enthalpy (kJ/mol)
formyl,O=CCNC(=O)OCCl,O=CC[N-]C(=O)OCCl,1441
methylthio,CSCNC(=O)OCCl,CSC[N-]C(=O)OCCl,1445
methylsulfonyl,CS(=O)(=O)CNC(=O)OCCl,CS(=O)(=O)C[N-]C(=O)OCCl,1399
acetamido,CC(=O)NCNC(=O)OCCl,CC(=O)NC[N-]C(=O)OCCl,1442
ethynyl,C#CCNC(=O)OCCl,C#CC[N-]C(=O)OCCl,1446
cyano,N#CCNC(=O)OCCl,N#CC[N-]C(=O)OCCl,1409
amino,NCNC(=O)OCCl,NC[N-]C(=O)OCCl,1457
fluoro,O=C(NCF)OCCl,O=C([N-]CF)OCCl,1428
dimethylamino,CN(C)CNC(=O)OCCl,CN(C)C[N-]C(=O)OCCl,1458
methoxycarbonyl,COC(=O)CNC(=O)OCCl,COC(=O)C[N-]C(=O)OCCl,1457
methyl,CCNC(=O)OCCl,CC[N-]C(=O)OCCl,1471
acetoxy,CC(=O)OCNC(=O)OCCl,CC(=O)OC[N-]C(=O)OCCl,1437